Calculated positions (Å), relaxed molecules. Atoms in the order of the SMILES, hydrogens last

atom x y z
C1 -0.811 -0.616 1.085
C2 -0.254 0.324 0.022
C3 -0.408 -0.261 -1.374
C4 1.183 0.699 0.359
Cl5 2.284 -0.697 0.280
Cl6 1.782 1.996 -0.699
H7 -0.303 -1.578 1.058
H8 -0.700 -0.198 2.086
H9 -1.872 -0.785 0.907
H10 -0.801 1.269 0.071
H11 -1.461 -0.453 -1.575
H12 0.131 -1.203 -1.456
H13 -0.032 0.418 -2.135
H14 1.259 1.080 1.372

Bonds of each atom but hydrogen, with their lengths:
C1: C2 1.524, H7 1.088, H8 1.090, H9 1.089
C2: C1 1.524, C3 1.521, C4 1.523, H10 1.093
C3: C2 1.521, H11 1.089, H12 1.088, H13 1.087
C4: C2 1.523, Cl5 1.780, Cl6 1.778, H14 1.085
Cl5: C4 1.780
Cl6: C4 1.778

SMILES: CC(C)C(Cl)Cl

---

atom x y z
O1 1.586 4.733 1.077
N2 2.241 3.827 0.631
O3 3.421 3.762 0.433
O4 1.563 2.651 0.249
C5 0.196 2.594 0.728
C6 -0.373 1.342 0.096
C7 0.136 0.261 1.049
C8 -0.680 -1.027 1.040
C9 -0.623 -1.723 -0.293
C10 0.518 -2.434 -0.667
C11 0.603 -3.037 -1.915
C12 -0.456 -2.938 -2.812
C13 -1.599 -2.235 -2.449
C14 -1.679 -1.632 -1.198
C15 0.102 0.992 2.389
O16 0.166 2.400 2.099
H17 -0.293 3.530 0.489
H18 -1.462 1.404 0.134
H19 -0.061 1.208 -0.936
H20 1.171 0.032 0.788
H21 -1.717 -0.792 1.289
H22 -0.306 -1.695 1.819
H23 1.345 -2.518 0.026
H24 1.493 -3.587 -2.188
H25 -0.392 -3.407 -3.784
H26 -2.428 -2.157 -3.138
H27 -2.574 -1.090 -0.919
H28 -0.834 0.806 2.919
H29 0.935 0.730 3.040

Bonds of each atom but hydrogen, with their lengths:
O1: N2 1.204
N2: O1 1.204, O3 1.198, O4 1.410
O3: N2 1.198
O4: N2 1.410, C5 1.450
C5: O4 1.450, C6 1.514, O16 1.385, H17 1.083
C6: C5 1.514, C7 1.528, H18 1.091, H19 1.086
C7: C6 1.528, C8 1.525, C15 1.527, H20 1.092
C8: C7 1.525, C9 1.505, H21 1.092, H22 1.092
C9: C8 1.505, C10 1.395, C14 1.394
C10: C9 1.395, C11 1.389, H23 1.082
C11: C10 1.389, C12 1.391, H24 1.081
C12: C11 1.391, C13 1.390, H25 1.081
C13: C12 1.390, C14 1.391, H26 1.081
C14: C9 1.394, C13 1.391, H27 1.083
C15: C7 1.527, O16 1.439, H28 1.092, H29 1.089
O16: C5 1.385, C15 1.439

Double bond: O1=N2
Aromatic bonds: C9:C10, C9:C14, C10:C11, C11:C12, C12:C13, C13:C14

C7 [C@H]: H20, C8, C15 anticlockwise seen from C6

SMILES: O=[N+]([O-])O[C@H]1C[C@H](Cc2ccccc2)CO1